Conformers of C=C/C=C\OCC(=C)C#CC, computed (gas phase, atoms numbered as in the SMILES, hydrogens last, from a machine-learned potential, ±0.4 kJ/mol)

conformer  shape                                                                     ΔE (kJ/mol)
1          C1-C2-C3-C4 -180°; C3-C4-O5-C6 -172°; C4-O5-C6-C7 80°; O5-C6-C7-C8 2°     0.0
2          C1-C2-C3-C4 -180°; C3-C4-O5-C6 -175°; C4-O5-C6-C7 67°; O5-C6-C7-C8 -125°  4.5
3          C1-C2-C3-C4 -180°; C3-C4-O5-C6 177°; C4-O5-C6-C7 65°; O5-C6-C7-C8 -127°   4.8
4          C1-C2-C3-C4 -180°; C3-C4-O5-C6 -175°; C4-O5-C6-C7 176°; O5-C6-C7-C8 121°  8.1
5          C1-C2-C3-C4 179°; C3-C4-O5-C6 168°; C4-O5-C6-C7 -178°; O5-C6-C7-C8 -121°  8.2